Computed geometry (gas phase, Å, at the energy minimum)

Cc1cccc(NCC=O)c1, C9H11NO:

22
Cc1cccc(NCC=O)c1 C9H11NO
H -1.891 3.208 -0.045
H -1.787 0.852 0.174
O -2.277 -3.567 -0.533
C 1.346 2.132 0.126
H 0.581 -2.647 -1.041
C -0.053 2.106 0.141
C 2.058 0.944 0.139
N -0.689 -1.524 0.231
C 1.403 -0.286 0.162
H -0.463 4.075 -0.616
H 1.866 3.080 0.103
H -0.747 3.892 1.109
C -0.835 3.390 0.145
H 3.139 0.964 0.128
H -1.662 -1.483 -0.028
C -1.093 -3.791 -0.488
H 1.980 -1.199 0.180
C 0.008 -0.325 0.175
H 0.577 -3.158 0.638
C -0.704 0.882 0.164
H -0.694 -4.793 -0.711
C -0.063 -2.750 -0.153

Rotational constants (GHz): 2.661, 0.549, 0.461

Cc1cccc(NCCN)c1, C9H14N2:

25
Cc1cccc(NCCN)c1 C9H14N2
C 0.006 0.248 0.313
H 0.962 -0.294 -1.382
H 1.276 -0.188 -4.477
C -1.033 1.006 0.856
H -0.051 1.874 -3.949
H -0.292 2.321 -1.566
H 1.646 -2.506 2.755
H 0.019 -3.089 3.095
H -1.310 -0.504 3.888
H -2.295 1.325 2.552
N 0.541 0.512 -0.942
H 1.494 1.682 -3.116
C -0.944 -0.299 2.891
C -1.493 0.727 2.140
C 0.671 -2.216 3.143
H 1.363 -1.378 0.663
C 0.501 1.251 -3.238
H -0.226 -0.523 -3.956
C -0.213 1.285 -1.900
C 0.554 -0.791 1.081
H 0.785 -1.949 4.193
C 0.090 -1.075 2.356
N 0.665 -0.135 -3.674
H -1.479 1.811 0.290
H -1.238 0.904 -2.017

Rotational constants (GHz): 2.524, 0.531, 0.452

Cc1cccc(NCCO)c1, C9H13NO:

24
Cc1cccc(NCCO)c1 C9H13NO
C 1.173 -1.988 0.762
H -1.295 1.983 -3.268
C -2.449 1.283 0.533
C 2.545 -1.333 0.770
C -0.917 1.159 -1.320
C -0.459 1.610 -2.679
C -1.708 0.344 1.229
H 2.542 -0.435 0.147
H -2.015 0.029 2.218
H 0.010 0.795 -3.228
C -0.554 -0.207 0.657
H -0.374 -1.603 2.088
H 3.287 -2.022 0.369
H 2.200 -0.548 2.479
H -3.340 1.696 0.985
H 0.880 -2.252 -0.259
C -0.173 0.207 -0.619
O 2.944 -1.018 2.088
H 1.234 -2.908 1.343
C -2.059 1.696 -0.739
H 0.272 2.415 -2.593
H 0.711 -0.204 -1.086
H -2.644 2.431 -1.276
N 0.187 -1.131 1.400

Rotational constants (GHz): 1.962, 0.641, 0.527

Cc1cccc(NCF)c1, C8H10FN:

20
Cc1cccc(NCF)c1 C8H10FN
H -0.601 -1.420 0.236
C 0.261 1.860 0.226
H 1.460 -1.686 -2.786
C -0.079 -0.511 -0.030
C -0.366 0.681 0.635
C 1.165 1.834 -0.824
H 1.995 -2.347 -1.245
H -1.729 1.607 1.836
H 0.313 -2.518 -1.733
F -2.918 -0.855 1.302
C 0.846 -0.542 -1.073
H -1.237 -1.230 2.322
C 1.168 -1.845 -1.750
H 1.643 2.752 -1.135
C 1.466 0.639 -1.469
H 0.042 2.787 0.739
H 2.177 0.626 -2.285
N -1.246 0.733 1.725
C -1.926 -0.399 2.189
H -2.433 -0.164 3.120

Rotational constants (GHz): 2.205, 0.912, 0.677

Cc1cccc(NCc2ccccc2)c1, C14H15N:

30
Cc1cccc(NCc2ccccc2)c1 C14H15N
N 1.549 0.233 1.291
H 2.335 0.183 1.914
H -0.543 1.483 1.924
C 1.647 1.290 0.309
H -2.953 3.932 -0.645
C 0.858 -3.379 1.399
C -1.019 3.386 -1.401
C 0.308 -1.210 -0.235
H 0.078 -0.369 -0.876
H 0.941 2.669 -1.899
C -0.184 -2.472 -0.574
C -1.033 -2.638 -1.804
C 1.071 -1.023 0.919
H -2.085 -2.465 -1.572
C -1.859 2.718 0.750
H 1.081 -4.224 2.035
H -2.647 2.719 1.490
H 2.031 0.913 -0.647
C 1.340 -2.126 1.740
H 2.376 2.010 0.684
C -2.033 3.400 -0.450
C 0.098 -3.559 0.247
C 0.159 2.691 -1.150
H -0.272 -4.541 -0.014
H 1.930 -1.992 2.637
C 0.341 2.012 0.053
H -0.746 -1.931 -2.580
H -1.148 3.906 -2.340
H -0.944 -3.646 -2.206
C -0.678 2.028 1.001

Rotational constants (GHz): 1.111, 0.358, 0.313

ClCNc1cccc(-c2ccccc2)c1, C13H12ClN:

27
ClCNc1cccc(-c2ccccc2)c1 C13H12ClN
C -0.449 0.513 -0.240
C -1.611 1.235 -0.510
H 4.057 1.380 -3.015
H -0.762 -3.091 3.680
H 2.608 3.281 -2.367
H 0.439 -1.020 0.957
H 1.328 -1.325 -1.126
C -0.589 -2.521 2.776
H -3.681 -0.167 1.785
C 3.147 1.205 -2.458
H 3.408 -0.924 -2.383
C 2.331 2.272 -2.098
Cl -0.346 -3.790 1.465
H -2.563 -2.022 2.723
C -2.781 0.018 1.214
C -1.621 -0.708 1.497
C 1.616 -0.314 -1.382
C 1.163 2.047 -1.380
C -2.769 0.979 0.216
N -1.650 -1.636 2.547
H 0.545 2.882 -1.081
H -1.616 1.971 -1.301
C 0.791 0.752 -1.010
C 2.785 -0.089 -2.099
H 0.359 -1.999 2.829
H -3.673 1.531 -0.001
C -0.464 -0.461 0.763

Rotational constants (GHz): 0.833, 0.325, 0.245